## Enthalpies of isomers (computed, isolated molecules, 298.15 K)

### C9H9NO4 (±0.03 eV)

isomer	enthalpy above the lowest of these (eV)
O=C(O)CNc1cccc(C(=O)O)c1	0.000
O=C(O)C[C@H]1NC(=O)[C@H]1c1ccco1	1.359
O=C(O)CCc1cccc([N+](=O)[O-])c1	3.035
CC(=O)OCc1ccc([N+](=O)[O-])cc1	3.449

### C9H17NO (±0.009 eV)

isomer	enthalpy above the lowest of these (eV)
CCO[C@H]1NC[C@@H]2CCC[C@@H]21	0.000
CCO[C@H]1NC[C@H]2CCC[C@H]21	0.088
CCO[C@H]1NC[C@@H]2CCC[C@H]21	0.428
CCO[C@H]1NC[C@H]2CCC[C@@H]21	0.493

### C8H10F3NO (±0.01 eV)

isomer	enthalpy above the lowest of these (eV)
C#CC/C=C/N(C)COC(F)(F)F	0.000
C#CC/C=C\N(C)COC(F)(F)F	0.163

### C13H15NO2S (±0.012 eV)

isomer	enthalpy above the lowest of these (eV)
Nc1ccc([C@H](O)[C@H](O)Cc2cccs2)cc1	0.000
Nc1ccc([C@H](O)[C@@H](O)Cc2cccs2)cc1	0.004

### C6H7BrO (±0.016 eV)

isomer	enthalpy above the lowest of these (eV)
O/C=C/C=C/C=C\Br	0.000
Br/C=C\C=C\[C@H]1CO1	0.818

### C16H24N6O2 (±0.015 eV)

isomer	enthalpy above the lowest of these (eV)
CC(=O)N1CN[C@H](CN[C@@H](C)c2nnccc2C#N)[C@@H](CCO)C1	0.000
CC(=O)N1CN[C@H](CN[C@H](C)c2nnccc2C#N)[C@H](CCO)C1	0.066
CC(=O)N1CN[C@H](CN[C@@H](C)c2nnccc2C#N)[C@H](CCO)C1	0.108
CC(=O)N1CN[C@H](CN[C@H](C)c2nnccc2C#N)[C@@H](CCO)C1	0.131